# Conformers, computed (isolated molecules, atoms numbered as in the SMILES, hydrogens last, from a machine-learned potential, ±0.004 eV)

## FC(F)/C=C/OC(F)(F)F

conformer: shape | energy above the lowest (eV)
1: F1-C2-C4-C5 -122°; C4-C5-O6-C7 -180°; C5-O6-C7-F8 -180° | 0.000
2: F1-C2-C4-C5 -121°; C4-C5-O6-C7 1°; C5-O6-C7-F8 -61° | 0.042

## FC(F)/C=C\OC(F)(F)F

1: F1-C2-C4-C5 -122°; C4-C5-O6-C7 -180°; C5-O6-C7-F8 -60° | 0.000
2: F1-C2-C4-C5 -107°; C4-C5-O6-C7 2°; C5-O6-C7-F8 175° | 0.236
3: F1-C2-C4-C5 -122°; C4-C5-O6-C7 0°; C5-O6-C7-F8 -61° | 0.238

## FC(F)/C=C\c1ccc(C(F)(F)F)cc1

1: F1-C2-C4-C5 99°; C4-C5-C6-C7 -39°; C8-C9-C10-F11 -100° | 0.000
2: F1-C2-C4-C5 144°; C4-C5-C6-C7 -142°; C8-C9-C10-F11 67° | 0.000
3: F1-C2-C4-C5 -100°; C4-C5-C6-C7 -141°; C8-C9-C10-F11 -152° | 0.000
4: F1-C2-C4-C5 143°; C4-C5-C6-C7 39°; C8-C9-C10-F11 -61° | 0.002

## F/C=C\c1ccco1

conformer: shape; energy above the lowest (eV)
1: C2-C3-C4-C5 0°; 0.000
2: C2-C3-C4-C5 179°; 0.062

## FC/C=C/C(F)(F)F

conformer: shape | energy above the lowest (eV)
1: F1-C2-C3-C4 0°; C3-C4-C5-F6 0° | 0.000
2: F1-C2-C3-C4 -126°; C3-C4-C5-F6 1° | 0.049

## FC/C=C\C(F)F

1: F1-C2-C3-C4 -1°; C3-C4-C5-F6 -123° | 0.000
2: F1-C2-C3-C4 170°; C3-C4-C5-F6 8° | 0.023
3: F1-C2-C3-C4 154°; C3-C4-C5-F6 25° | 0.023